Computed positions (Å) and forces (eV/Å, ±0.009), distorted molecules. Atoms in the order of the SMILES, hydrogens last

CC(=O)C/C(O)=C\CCO

Energy above the relaxed shape: 1.319 eV

{"atoms": ["C", "C", "O", "C", "C", "O", "C", "C", "C", "O", "H", "H", "H", "H", "H", "H", "H", "H", "H", "H", "H", "H"],
 "positions": [[2.143, 1.351, 1.161], [1.6, -0.036, 1.453], [1.599, -0.535, 2.448], [1.158, -0.782, 0.072], [-0.158, -1.488, 0.246], [-0.241, -2.298, 1.294], [-1.304, -1.263, -0.464], [-1.326, -0.293, -1.672], [-1.914, 1.067, -1.287], [-1.096, 1.665, -0.203], [1.3, 1.938, 0.689], [2.977, 1.335, 0.446], [2.413, 1.759, 2.07], [1.198, -0.104, -0.764], [1.899, -1.62, -0.084], [0.393, -2.014, 1.955], [-2.148, -1.705, -0.203], [-0.279, -0.151, -2.098], [-1.949, -0.764, -2.448], [-2.975, 0.988, -0.941], [-1.846, 1.831, -2.087], [-1.182, 1.081, 0.478]],
 "forces": [[-1.672, -0.278, -1.851], [0.641, 3.966, -11.139], [-0.446, -4.518, 8.988], [0.604, -1.257, 1.33], [-1.783, 1.814, -1.288], [0.052, -1.189, 1.012], [5.239, 2.892, -1.815], [0.593, -0.68, 0.119], [0.549, 0.977, 0.845], [-0.589, 1.762, -3.784], [0.926, -0.504, 0.453], [-0.306, -0.182, 0.267], [0.746, 1.15, 1.741], [-0.087, 0.149, -0.039], [-0.307, 0.95, 0.18], [0.274, -0.072, 0.283], [-3.583, -2.029, 1.184], [-1.452, -0.163, 0.513], [0.219, 0.325, 0.039], [0.819, -0.008, -0.302], [-0.156, -0.7, 0.301], [-0.282, -2.405, 2.959]]}

CC(=O)O[C@H]1C[C@@H]1C1CC1

Energy above the relaxed shape: 1.466 eV

{"atoms": ["C", "C", "O", "O", "C", "C", "C", "C", "C", "C", "H", "H", "H", "H", "H", "H", "H", "H", "H", "H", "H", "H"],
 "positions": [[0.034, 3.408, -1.339], [-0.098, 1.924, -1.088], [-0.992, 1.249, -1.542], [0.969, 1.409, -0.533], [0.896, 0.098, -0.23], [1.748, -0.416, 0.799], [0.318, -0.365, 1.075], [-0.451, -1.561, 1.229], [-0.491, -2.748, 0.2], [-1.793, -1.744, 0.429], [-0.004, 3.885, -0.455], [-0.806, 3.794, -1.929], [0.93, 3.677, -1.791], [0.717, -0.582, -1.086], [2.284, -1.407, 0.706], [2.4, 0.334, 1.317], [0.034, 0.51, 1.745], [-0.482, -2.01, 2.308], [-0.587, -3.716, 0.47], [-0.019, -2.489, -0.76], [-2.575, -2.179, 0.904], [-1.996, -0.941, -0.273]],
 "forces": [[-1.965, -1.578, -1.648], [-1.078, 0.718, -2.706], [-0.261, 0.103, 0.625], [1.283, 1.664, 0.97], [-1.136, -3.17, -1.639], [4.453, -0.58, 1.826], [-0.367, 2.769, 1.048], [-2.938, -4.211, 1.029], [-1.172, 6.72, -1.323], [4.986, -0.053, -0.35], [-0.026, 1.726, 3.228], [0.274, -0.5, 0.059], [1.665, 0.122, -0.873], [0.037, 0.754, 0.469], [-0.926, 1.224, -0.149], [-0.739, -0.757, -0.506], [0.186, -1.298, -0.881], [0.024, 1.165, -1.909], [-0.189, -2.702, 1.019], [-0.14, -0.639, 0.549], [-2.142, -1.076, 1.343], [0.167, -0.401, -0.182]]}